## Bonds broken and formed (computed, gas phase, 298.15 K, bond dissociation enthalpies in kJ/mol, machine-learned potential, ±2 kJ/mol)

NC1ONCC1S + chloromethane, CCl -> methane, C + NC1ONCC1(S)Cl: ΔH -18.6 kJ/mol
  broken: H-C in NC1ONCC1S 386.4, C-Cl in chloromethane, CCl 349.7
  formed: H-C in methane, C 438.0, C-Cl in NC1ONCC1(S)Cl 316.7